Computed isomers of C11H18ClNOS2 (gas phase, 298.15 K, machine-learned potential, ±0.011 eV)

isomer                                    ΔH relative to the lowest isomer listed (eV)
CS[C@@H]1CCC[C@@]2(Cl)CN(C=O)CC[C@@H]2S1  0.088
CS[C@@H]1CCC[C@@]2(Cl)CN(C=O)CC[C@H]2S1   0.077
CS[C@@H]1CCC[C@]2(Cl)CN(C=O)CC[C@H]2S1    0.052
CS[C@@H]1CCC[C@]2(Cl)CN(C=O)CC[C@@H]2S1   0.000